**Calculated enthalpies of homolysis (isolated molecules, 298.15 K, some bonds left out, ±0.5 kcal/mol)**

CCOC12CCCC1C([N+](=O)[O-])CN2C

| bond | radicals formed | enthalpy of homolysis (kcal/mol) |
| --- | --- | --- |
| C-N | CCOC12CCCC1C([N+](=O)[O-])C[N]2 + [CH3] | 80.8 |
| C-O | [CH2]C + CN1CC([N+](=O)[O-])C2CCCC21[O] | 83.0 |
| C-O | CC[O] + CN1CC([N+](=O)[O-])C2CCC[C]21 | 84.9 |
| C-C | [CH3] + [CH2]OC12CCCC1C([N+](=O)[O-])CN2C | 86.2 |
| C-H | CCOC12CCCC1C([N+](=O)[O-])[CH]N2C + [H] | 90.9 |
| C-H | [CH2]N1CC([N+](=O)[O-])C2CCCC21OCC + [H] | 93.4 |
| C-H | CCOC12CCCC1[C]([N+](=O)[O-])CN2C + [H] | 94.0 |
| C-H | C[CH]OC12CCCC1C([N+](=O)[O-])CN2C + [H] | 94.2 |
| C-H | CCOC12CC[CH]C1C([N+](=O)[O-])CN2C + [H] | 97.9 |
| C-H | CCOC12C[CH]CC1C([N+](=O)[O-])CN2C + [H] | 98.8 |
| C-H | CCOC12[CH]CCC1C([N+](=O)[O-])CN2C + [H] | 98.8 |
| C-H | CCOC12CCC[C]1C([N+](=O)[O-])CN2C + [H] | 99.5 |
| C-H | [CH2]COC12CCCC1C([N+](=O)[O-])CN2C + [H] | 101.8 |

CC(=O)NC1(N(C)C)OCSC1N(C)C

| bond | radicals formed | enthalpy of homolysis (kcal/mol) |
| --- | --- | --- |
| C-N | CC(=O)NC1(N(C)C)[CH]SCO1 + C[N]C | 72.7 |
| C-N | CC(=O)N[C]1OCSC1N(C)C + C[N]C | 75.3 |
| C-N | C[N]C1SCOC1(NC(C)=O)N(C)C + [CH3] | 77.8 |
| C-N | C[N]C1(NC(C)=O)OCSC1N(C)C + [CH3] | 79.9 |
| C-C | [CH3] + CN(C)C1SCOC1(N[C]=O)N(C)C | 88.1 |
| C-H | CC(=O)NC1(N(C)C)OCS[C]1N(C)C + [H] | 88.7 |
| C-N | CC([NH])=O + CN(C)[C]1OCSC1N(C)C | 88.8 |
| C-H | CC(=O)NC1(N(C)C)O[CH]SC1N(C)C + [H] | 91.8 |
| C-H | [CH2]N(C)C1(NC(C)=O)OCSC1N(C)C + [H] | 92.9 |
| C-N | C[C]=O + CN(C)C1SCOC1([NH])N(C)C | 95.9 |
| C-H | [CH2]N(C)C1SCOC1(NC(C)=O)N(C)C + [H] | 96.3 |
| C-H | [CH2]C(=O)NC1(N(C)C)OCSC1N(C)C + [H] | 100.2 |
| N-H | CC(=O)[N]C1(N(C)C)OCSC1N(C)C + [H] | 104.9 |

N#CN1CCC(S)C1

| bond | radicals formed | enthalpy of homolysis (kcal/mol) |
| --- | --- | --- |
| C-S | N#CN1C[CH]CC1 + [SH] | 72.1 |
| S-H | N#CN1CCC([S])C1 + [H] | 88.0 |
| C-H | N#CN1[CH]C(S)CC1 + [H] | 91.3 |
| C-H | N#CN1CC[C](S)C1 + [H] | 92.7 |
| C-H | N#CN1[CH]CC(S)C1 + [H] | 93.0 |
| C-H | N#CN1C[CH]C(S)C1 + [H] | 97.0 |
| C-N | [C]#N + SC1CC[N]C1 | 107.7 |

FC(F)(F)OC1CCC1

| bond | radicals formed | enthalpy of homolysis (kcal/mol) |
| --- | --- | --- |
| C-H | FC(F)(F)O[C]1CCC1 + [H] | 99.6 |
| C-H | FC(F)(F)OC1C[CH]C1 + [H] | 100.9 |
| C-H | FC(F)(F)OC1[CH]CC1 + [H] | 101.6 |
| C-O | [O]C(F)(F)F + [CH]1CCC1 | 102.7 |
| C-O | F[C](F)F + [O]C1CCC1 | 103.8 |
| C-F | [F] + F[C](F)OC1CCC1 | 128.1 |

O=CCC=NCCO

| bond | radicals formed | enthalpy of homolysis (kcal/mol) |
| --- | --- | --- |
| C-C | [CH]=O + [CH2]C=NCCO | 71.3 |
| C-C | [CH2]N=CCC=O + [CH2]O | 76.9 |
| C-N | [N]=CCC=O + [CH2]CO | 77.8 |
| C-C | [CH2]C=O + [CH]=NCCO | 82.8 |
| C-H | O=C[CH]C=NCCO + [H] | 84.8 |
| C-H | O=CCC=N[CH]CO + [H] | 86.5 |
| C-H | O=[C]CC=NCCO + [H] | 89.4 |
| C-H | O=CCC=NC[CH]O + [H] | 95.2 |
| C-O | [CH2]CN=CCC=O + [OH] | 96.2 |
| C-H | O=CC[C]=NCCO + [H] | 97.7 |
| O-H | [O]CCN=CCC=O + [H] | 106.9 |

NC(=O)c1csc(S)n1

| bond | radicals formed | enthalpy of homolysis (kcal/mol) |
| --- | --- | --- |
| S-H | NC(=O)c1csc([S])n1 + [H] | 79.3 |
| C-S | NC(=O)c1cs[c]n1 + [SH] | 87.1 |
| C-N | [NH2] + O=[C]c1csc(S)n1 | 103.6 |
| C-C | N[C]=O + Sc1n[c]cs1 | 106.0 |
| N-H | [NH]C(=O)c1csc(S)n1 + [H] | 115.9 |
| C-H | NC(=O)c1[c]sc(S)n1 + [H] | 120.7 |

NC(=O)CBCc1ccccc1

| bond | radicals formed | enthalpy of homolysis (kcal/mol) |
| --- | --- | --- |
| C-C | N[C]=O + [CH2]BCc1ccccc1 | 81.7 |
| C-H | NC(=O)CB[CH]c1ccccc1 + [H] | 81.9 |
| C-H | NC(=O)[CH]BCc1ccccc1 + [H] | 93.0 |
| C-B | [BH]CC(N)=O + [CH2]c1ccccc1 | 93.7 |
| C-C | [CH2]BCC(N)=O + [c]1ccccc1 | 96.0 |
| C-N | [NH2] + O=[C]CBCc1ccccc1 | 98.7 |
| C-B | [CH2]C(N)=O + [BH]Cc1ccccc1 | 102.6 |
| B-H | NC(=O)C[B]Cc1ccccc1 + [H] | 104.3 |
| C-H | NC(=O)CBCc1c[c]ccc1 + [H] | 112.4 |
| C-H | NC(=O)CBCc1[c]cccc1 + [H] | 112.6 |
| C-H | NC(=O)CBCc1cc[c]cc1 + [H] | 112.8 |
| N-H | [NH]C(=O)CBCc1ccccc1 + [H] | 112.9 |

NCCOc1cccc(CO)c1

| bond | radicals formed | enthalpy of homolysis (kcal/mol) |
| --- | --- | --- |
| C-O | [CH2]CN + [O]c1cccc(CO)c1 | 68.5 |
| C-O | [CH2]c1cccc(OCCN)c1 + [OH] | 81.4 |
| C-C | [CH2]N + [CH2]Oc1cccc(CO)c1 | 81.8 |
| C-H | NCCOc1cccc([CH]O)c1 + [H] | 84.1 |
| C-N | [NH2] + [CH2]COc1cccc(CO)c1 | 87.1 |
| C-H | N[CH]COc1cccc(CO)c1 + [H] | 92.3 |
| C-H | NC[CH]Oc1cccc(CO)c1 + [H] | 96.8 |
| C-C | NCCOc1c[c]ccc1 + [CH2]O | 99.1 |
| N-H | [NH]CCOc1cccc(CO)c1 + [H] | 100.9 |
| C-O | NCC[O] + OCc1c[c]ccc1 | 102.2 |
| O-H | NCCOc1cccc(C[O])c1 + [H] | 104.9 |
| C-H | NCCOc1c[c]cc(CO)c1 + [H] | 112.5 |
| C-H | NCCOc1[c]ccc(CO)c1 + [H] | 113.1 |
| C-H | NCCOc1[c]c(CO)ccc1 + [H] | 113.3 |
| C-H | NCCOc1cc[c]c(CO)c1 + [H] | 113.7 |